Proton affinities (calculated, isolated molecules, 298.15 K, machine-learned potential, ±0.02 eV)

**C=CCCCC(Cl)B(O)O**

ion formed: atom | proton affinity (eV)
C=CCCCC(Cl)B(O)[OH2+]: O | 7.812

**COC(=O)c1cccc(C(=O)OC[N+](=O)[O-])c1**

COC(=[OH+])c1cccc(C(=O)OC[N+](=O)[O-])c1: O | 8.591
COC(=O)c1cccc(C(=[OH+])OC[N+](=O)[O-])c1: O | 8.364
C[OH+]C(=O)c1cccc(C(=O)OC[N+](=O)[O-])c1: O | 7.670

**C#Cc1c[nH]c(C(C)(C)C)n1**

C#Cc1c[nH]c(C(C)(C)C)[nH+]1: N | 10.088